Computed bond strengths (isolated molecules, 298.15 K, ±0.5 kcal/mol)

COCC(=O)Nc1cccc(C(=O)O)c1

{"bond": "C-O", "radicals_formed": "C[O] + [CH2]C(=O)Nc1cccc(C(=O)O)c1", "bond_dissociation_enthalpy_kcal_per_mol": 83.1}
{"bond": "C-O", "radicals_formed": "[CH3] + [O]CC(=O)Nc1cccc(C(=O)O)c1", "bond_dissociation_enthalpy_kcal_per_mol": 84.1}
{"bond": "C-C", "radicals_formed": "[CH2]OC + O=[C]Nc1cccc(C(=O)O)c1", "bond_dissociation_enthalpy_kcal_per_mol": 85.9}
{"bond": "C-N", "radicals_formed": "COC[C]=O + [NH]c1cccc(C(=O)O)c1", "bond_dissociation_enthalpy_kcal_per_mol": 87.5}
{"bond": "C-H", "radicals_formed": "CO[CH]C(=O)Nc1cccc(C(=O)O)c1 + [H]", "bond_dissociation_enthalpy_kcal_per_mol": 88.8}
{"bond": "C-H", "radicals_formed": "[CH2]OCC(=O)Nc1cccc(C(=O)O)c1 + [H]", "bond_dissociation_enthalpy_kcal_per_mol": 97.5}
{"bond": "N-H", "radicals_formed": "COCC(=O)[N]c1cccc(C(=O)O)c1 + [H]", "bond_dissociation_enthalpy_kcal_per_mol": 101.8}
{"bond": "C-C", "radicals_formed": "COCC(=O)Nc1c[c]ccc1 + O=[C]O", "bond_dissociation_enthalpy_kcal_per_mol": 107.1}
{"bond": "O-H", "radicals_formed": "COCC(=O)Nc1cccc(C([O])=O)c1 + [H]", "bond_dissociation_enthalpy_kcal_per_mol": 109.5}
{"bond": "C-O", "radicals_formed": "COCC(=O)Nc1cccc([C]=O)c1 + [OH]", "bond_dissociation_enthalpy_kcal_per_mol": 109.7}
{"bond": "C-H", "radicals_formed": "COCC(=O)Nc1c[c]cc(C(=O)O)c1 + [H]", "bond_dissociation_enthalpy_kcal_per_mol": 113.0}
{"bond": "C-H", "radicals_formed": "COCC(=O)Nc1[c]ccc(C(=O)O)c1 + [H]", "bond_dissociation_enthalpy_kcal_per_mol": 113.6}
{"bond": "C-H", "radicals_formed": "COCC(=O)Nc1cc[c]c(C(=O)O)c1 + [H]", "bond_dissociation_enthalpy_kcal_per_mol": 114.6}
{"bond": "C-H", "radicals_formed": "COCC(=O)Nc1[c]c(C(=O)O)ccc1 + [H]", "bond_dissociation_enthalpy_kcal_per_mol": 114.6}
{"bond": "C-N", "radicals_formed": "COCC([NH])=O + O=C(O)c1c[c]ccc1", "bond_dissociation_enthalpy_kcal_per_mol": 114.7}

CC(=O)NC(F)Cl

{"bond": "C-Cl", "radicals_formed": "CC(=O)N[CH]F + [Cl]", "bond_dissociation_enthalpy_kcal_per_mol": 83.0}
{"bond": "C-C", "radicals_formed": "[CH3] + O=[C]NC(F)Cl", "bond_dissociation_enthalpy_kcal_per_mol": 90.2}
{"bond": "C-N", "radicals_formed": "C[C]=O + [NH]C(F)Cl", "bond_dissociation_enthalpy_kcal_per_mol": 96.2}
{"bond": "C-H", "radicals_formed": "[CH2]C(=O)NC(F)Cl + [H]", "bond_dissociation_enthalpy_kcal_per_mol": 98.5}
{"bond": "C-N", "radicals_formed": "CC([NH])=O + F[CH]Cl", "bond_dissociation_enthalpy_kcal_per_mol": 98.7}
{"bond": "C-H", "radicals_formed": "CC(=O)N[C](F)Cl + [H]", "bond_dissociation_enthalpy_kcal_per_mol": 99.5}
{"bond": "N-H", "radicals_formed": "CC(=O)[N]C(F)Cl + [H]", "bond_dissociation_enthalpy_kcal_per_mol": 109.4}
{"bond": "C-F", "radicals_formed": "CC(=O)N[CH]Cl + [F]", "bond_dissociation_enthalpy_kcal_per_mol": 110.0}

ONC1CCNCC1

{"bond": "N-O", "radicals_formed": "[OH] + [NH]C1CCNCC1", "bond_dissociation_enthalpy_kcal_per_mol": 63.5}
{"bond": "C-N", "radicals_formed": "[NH]O + [CH]1CCNCC1", "bond_dissociation_enthalpy_kcal_per_mol": 70.7}
{"bond": "O-H", "radicals_formed": "[O]NC1CCNCC1 + [H]", "bond_dissociation_enthalpy_kcal_per_mol": 75.1}
{"bond": "N-H", "radicals_formed": "O[N]C1CCNCC1 + [H]", "bond_dissociation_enthalpy_kcal_per_mol": 81.0}
{"bond": "C-H", "radicals_formed": "ONC1C[CH]NCC1 + [H]", "bond_dissociation_enthalpy_kcal_per_mol": 91.4}
{"bond": "C-H", "radicals_formed": "ON[C]1CCNCC1 + [H]", "bond_dissociation_enthalpy_kcal_per_mol": 93.6}
{"bond": "N-H", "radicals_formed": "ONC1CC[N]CC1 + [H]", "bond_dissociation_enthalpy_kcal_per_mol": 95.1}
{"bond": "C-H", "radicals_formed": "ONC1[CH]CNCC1 + [H]", "bond_dissociation_enthalpy_kcal_per_mol": 100.6}

C=CCOP(=O)(O)O

{"bond": "C-O", "radicals_formed": "[CH2]C=C + [O]P(=O)(O)O", "bond_dissociation_enthalpy_kcal_per_mol": 77.8}
{"bond": "C-H", "radicals_formed": "C=C[CH]OP(=O)(O)O + [H]", "bond_dissociation_enthalpy_kcal_per_mol": 83.7}
{"bond": "C-C", "radicals_formed": "[CH]=C + [CH2]OP(=O)(O)O", "bond_dissociation_enthalpy_kcal_per_mol": 100.5}
{"bond": "C-H", "radicals_formed": "C=[C]COP(=O)(O)O + [H]", "bond_dissociation_enthalpy_kcal_per_mol": 110.0}
{"bond": "C-H", "radicals_formed": "[CH]=CCOP(=O)(O)O + [H]", "bond_dissociation_enthalpy_kcal_per_mol": 112.2}
{"bond": "O-P", "radicals_formed": "C=CC[O] + O=[P](O)O", "bond_dissociation_enthalpy_kcal_per_mol": 113.0}
{"bond": "O-H", "radicals_formed": "C=CCOP([O])(=O)O + [H]", "bond_dissociation_enthalpy_kcal_per_mol": 114.3}
{"bond": "O-P", "radicals_formed": "C=CCO[P](=O)O + [OH]", "bond_dissociation_enthalpy_kcal_per_mol": 123.6}

Nc1ccc(C2CC3CCCC2C3)cc1

{"bond": "C-H", "radicals_formed": "Nc1ccc([C]2CC3CCCC2C3)cc1 + [H]", "bond_dissociation_enthalpy_kcal_per_mol": 82.3}
{"bond": "N-H", "radicals_formed": "[NH]c1ccc(C2CC3CCCC2C3)cc1 + [H]", "bond_dissociation_enthalpy_kcal_per_mol": 89.6}
{"bond": "C-H", "radicals_formed": "Nc1ccc(C2[CH]C3CCCC2C3)cc1 + [H]", "bond_dissociation_enthalpy_kcal_per_mol": 97.1}
{"bond": "C-H", "radicals_formed": "Nc1ccc(C2CC3C[CH]CC2C3)cc1 + [H]", "bond_dissociation_enthalpy_kcal_per_mol": 97.3}
{"bond": "C-H", "radicals_formed": "Nc1ccc(C2CC3CC[CH]C2C3)cc1 + [H]", "bond_dissociation_enthalpy_kcal_per_mol": 98.8}
{"bond": "C-H", "radicals_formed": "Nc1ccc(C2CC3[CH]CCC2C3)cc1 + [H]", "bond_dissociation_enthalpy_kcal_per_mol": 99.0}
{"bond": "C-C", "radicals_formed": "Nc1cc[c]cc1 + [CH]1CC2CCCC1C2", "bond_dissociation_enthalpy_kcal_per_mol": 100.4}
{"bond": "C-H", "radicals_formed": "Nc1ccc(C2CC3[CH]C2CCC3)cc1 + [H]", "bond_dissociation_enthalpy_kcal_per_mol": 100.4}
{"bond": "C-H", "radicals_formed": "Nc1ccc(C2CC3CCC[C]2C3)cc1 + [H]", "bond_dissociation_enthalpy_kcal_per_mol": 102.3}
{"bond": "C-H", "radicals_formed": "Nc1ccc(C2C[C]3CCCC2C3)cc1 + [H]", "bond_dissociation_enthalpy_kcal_per_mol": 102.4}
{"bond": "C-N", "radicals_formed": "[NH2] + [c]1ccc(C2CC3CCCC2C3)cc1", "bond_dissociation_enthalpy_kcal_per_mol": 103.8}
{"bond": "C-H", "radicals_formed": "Nc1c[c]c(C2CC3CCCC2C3)cc1 + [H]", "bond_dissociation_enthalpy_kcal_per_mol": 111.1}
{"bond": "C-H", "radicals_formed": "Nc1[c]cc(C2CC3CCCC2C3)cc1 + [H]", "bond_dissociation_enthalpy_kcal_per_mol": 112.8}

C[Si](C)(C)COS(C)(=O)=O

{"bond": "O-S", "radicals_formed": "C[Si](C)(C)C[O] + C[S](=O)=O", "bond_dissociation_enthalpy_kcal_per_mol": 73.0}
{"bond": "C-S", "radicals_formed": "C[Si](C)(C)CO[S](=O)=O + [CH3]", "bond_dissociation_enthalpy_kcal_per_mol": 77.9}
{"bond": "C-O", "radicals_formed": "[CH2][Si](C)(C)C + CS([O])(=O)=O", "bond_dissociation_enthalpy_kcal_per_mol": 83.1}
{"bond": "C-Si", "radicals_formed": "C[Si](C)C + [CH2]OS(C)(=O)=O", "bond_dissociation_enthalpy_kcal_per_mol": 88.9}
{"bond": "C-Si", "radicals_formed": "[CH3] + C[Si](C)COS(C)(=O)=O", "bond_dissociation_enthalpy_kcal_per_mol": 93.1}
{"bond": "C-H", "radicals_formed": "C[Si](C)(C)[CH]OS(C)(=O)=O + [H]", "bond_dissociation_enthalpy_kcal_per_mol": 94.7}
{"bond": "C-H", "radicals_formed": "[CH2][Si](C)(C)COS(C)(=O)=O + [H]", "bond_dissociation_enthalpy_kcal_per_mol": 101.2}
{"bond": "C-H", "radicals_formed": "[CH2]S(=O)(=O)OC[Si](C)(C)C + [H]", "bond_dissociation_enthalpy_kcal_per_mol": 105.2}

CC=Cc1ccccc1

{"bond": "C-H", "radicals_formed": "[CH2]C=Cc1ccccc1 + [H]", "bond_dissociation_enthalpy_kcal_per_mol": 82.8}
{"bond": "C-C", "radicals_formed": "[CH3] + [CH]=Cc1ccccc1", "bond_dissociation_enthalpy_kcal_per_mol": 101.5}
{"bond": "C-H", "radicals_formed": "CC=[C]c1ccccc1 + [H]", "bond_dissociation_enthalpy_kcal_per_mol": 104.1}
{"bond": "C-H", "radicals_formed": "C[C]=Cc1ccccc1 + [H]", "bond_dissociation_enthalpy_kcal_per_mol": 107.8}
{"bond": "C-H", "radicals_formed": "CC=Cc1[c]cccc1 + [H]", "bond_dissociation_enthalpy_kcal_per_mol": 111.9}
{"bond": "C-H", "radicals_formed": "CC=Cc1c[c]ccc1 + [H]", "bond_dissociation_enthalpy_kcal_per_mol": 112.4}
{"bond": "C-H", "radicals_formed": "CC=Cc1cc[c]cc1 + [H]", "bond_dissociation_enthalpy_kcal_per_mol": 113.0}
{"bond": "C-C", "radicals_formed": "[CH]=CC + [c]1ccccc1", "bond_dissociation_enthalpy_kcal_per_mol": 116.4}